Electron affinities of radicals (computed, gas phase, 298.15 K, machine-learned potential, ±0.03 eV)

radical: anion | electron affinity (eV)
CNCN(CCCc1ncc2c(n1)CCC2)C1=NN=C(C(C)C)[N]1: CNCN(CCCc1ncc2c(n1)CCC2)c1nnc(C(C)C)[n-]1 | 2.513
C[N]CN(c1cc2nocc2c(CN)c1C(C)C)C1CCCC1: C[N-]CN(c1cc2nocc2c(CN)c1C(C)C)C1CCCC1 | 1.406
CNCN(c1cc2nocc2c(C[NH])c1C(C)C)C1CCCC1: CNCN(c1cc2nocc2c(C[NH-])c1C(C)C)C1CCCC1 | 1.454
CNCN(c1ccc(OC(F)(F)F)cc1[O])C(C(F)F)N(C)C: CNCN(c1ccc(OC(F)(F)F)cc1[O-])C(C(F)F)N(C)C | 2.890